Calculated vibrations (gas phase, harmonic)

CC[C@]12CC[C@@H]1C[C@@H]2NO, C8H15NO

Vibrational wavenumbers, cm⁻¹: 105, 117, 126, 188, 243, 248, 300, 319, 326, 356, 438, 445, 487, 575, 666, 684, 771, 793, 824, 857, 877, 890, 919, 936, 986, 1024, 1045, 1047, 1067, 1091, 1134, 1147, 1159, 1166, 1190, 1206, 1212, 1230, 1233, 1243, 1306, 1325, 1351, 1369, 1390, 1408, 1472, 1473, 1484, 1488, 1497, 1501, 1506, 1512, 2974, 3041, 3043, 3053, 3060, 3075, 3084, 3098, 3114, 3124, 3129, 3144, 3152, 3475, 3831
Zero-point energy: 587 kJ/mol
Entropy at 298.15 K (vibrations below 60 cm^-1 counted as 60): 404.7 J/(mol K)
Rotational constants (GHz): 1.895, 1.114, 0.873

CC[C@]12CC[C@@H]3CCCC[C@@]31N2, C11H19N

Vibrational wavenumbers, cm⁻¹: 68, 96, 139, 170, 217, 248, 267, 328, 338, 366, 413, 432, 461, 485, 543, 560, 649, 701, 741, 786, 806, 811, 859, 887, 912, 934, 947, 959, 971, 1016, 1021, 1048, 1053, 1070, 1084, 1093, 1102, 1127, 1148, 1162, 1186, 1208, 1246, 1266, 1268, 1284, 1298, 1307, 1324, 1346, 1355, 1367, 1373, 1381, 1388, 1390, 1413, 1416, 1467, 1485, 1487, 1488, 1493, 1494, 1502, 1505, 1507, 1516, 3009, 3014, 3018, 3024, 3024, 3032, 3032, 3040, 3064, 3066, 3071, 3073, 3076, 3081, 3087, 3116, 3121, 3126, 3463
Zero-point energy: 750 kJ/mol
Entropy at 298.15 K (vibrations below 60 cm^-1 counted as 60): 425.4 J/(mol K)
Rotational constants (GHz): 1.520, 0.787, 0.642

CC[C@]12CCC[C@H](N)C[C@H]1SCNC2, C11H22N2S

Vibrational wavenumbers, cm⁻¹: 29, 93, 131, 134, 172, 186, 206, 231, 256, 276, 281, 295, 328, 350, 358, 387, 437, 459, 472, 492, 527, 546, 581, 685, 704, 750, 775, 812, 844, 845, 857, 878, 901, 909, 931, 964, 992, 1011, 1029, 1050, 1060, 1070, 1100, 1117, 1124, 1138, 1159, 1165, 1187, 1191, 1221, 1242, 1260, 1281, 1295, 1307, 1309, 1316, 1336, 1349, 1358, 1370, 1373, 1381, 1388, 1395, 1405, 1420, 1439, 1473, 1482, 1488, 1492, 1496, 1506, 1509, 1516, 1517, 1522, 1658, 3022, 3026, 3030, 3032, 3034, 3040, 3042, 3045, 3052, 3057, 3069, 3076, 3078, 3079, 3084, 3097, 3110, 3115, 3123, 3476, 3517, 3562
Zero-point energy: 863 kJ/mol
Entropy at 298.15 K (vibrations below 60 cm^-1 counted as 60): 484.7 J/(mol K)
Rotational constants (GHz): 0.837, 0.523, 0.390

CC[C@]12CCC[C@H](S(=O)(=O)NCN)[C@@H]1NC[C@H]2S(N)(=O)=O, C11H24N4O4S2

Vibrational wavenumbers, cm⁻¹: 36, 40, 62, 79, 92, 106, 121, 131, 143, 165, 195, 201, 204, 222, 239, 248, 260, 277, 280, 297, 314, 325, 343, 368, 405, 412, 425, 452, 460, 474, 496, 530, 544, 567, 592, 618, 622, 640, 650, 681, 721, 744, 780, 822, 851, 859, 872, 878, 883, 904, 910, 954, 962, 980, 999, 1004, 1019, 1033, 1061, 1070, 1084, 1089, 1104, 1121, 1130, 1137, 1146, 1166, 1170, 1180, 1206, 1219, 1228, 1234, 1245, 1287, 1298, 1303, 1310, 1329, 1332, 1346, 1357, 1367, 1374, 1381, 1386, 1388, 1398, 1399, 1423, 1424, 1425, 1462, 1483, 1491, 1495, 1500, 1503, 1506, 1517, 1521, 1525, 1592, 1654, 2993, 3027, 3036, 3038, 3040, 3055, 3057, 3065, 3066, 3096, 3101, 3103, 3104, 3108, 3114, 3123, 3127, 3140, 3505, 3535, 3536, 3546, 3599, 3648
Zero-point energy: 1009 kJ/mol
Entropy at 298.15 K (vibrations below 60 cm^-1 counted as 60): 627.8 J/(mol K)
Rotational constants (GHz): 0.570, 0.163, 0.154